Computed tautomers (gas phase, 298.15 K, ±0.3 to 0.9 kcal/mol):

{"tautomer_a": "NC(O)=C[SiH2]Br", "tautomer_b": "NC(=O)C[SiH2]Br", "delta_h_a_to_b_kcal_per_mol": -17.8, "delta_g_a_to_b_kcal_per_mol": -18.6, "b_at_equilibrium": ">99"}
{"tautomer_a": "N=C(O)C[SiH2]Br", "tautomer_b": "NC(=O)C[SiH2]Br", "delta_h_a_to_b_kcal_per_mol": -12.4, "delta_g_a_to_b_kcal_per_mol": -13.1, "b_at_equilibrium": ">99"}
{"tautomer_a": "CC(C)c1ccncc1C(=N)O", "tautomer_b": "CC(C)c1ccncc1C(N)=O", "delta_h_a_to_b_kcal_per_mol": -12.1, "delta_g_a_to_b_kcal_per_mol": -12.2, "b_at_equilibrium": ">99"}
{"tautomer_a": "COCC=NC=C(O)O", "tautomer_b": "COCC=NCC(=O)O", "delta_h_a_to_b_kcal_per_mol": -15.1, "delta_g_a_to_b_kcal_per_mol": -15.5, "b_at_equilibrium": ">99"}
{"tautomer_a": "O=[N+]([O-])C1COC(=[N+]([O-])O)C1", "tautomer_b": "O=[N+]([O-])C1COC([N+](=O)[O-])C1", "delta_h_a_to_b_kcal_per_mol": -16.0, "delta_g_a_to_b_kcal_per_mol": -15.8, "b_at_equilibrium": ">99"}
{"tautomer_a": "[O-][N+](O)=C1COC(=[N+]([O-])O)C1", "tautomer_b": "O=[N+]([O-])C1COC([N+](=O)[O-])C1", "delta_h_a_to_b_kcal_per_mol": -27.1, "delta_g_a_to_b_kcal_per_mol": -26.0, "b_at_equilibrium": ">99"}
{"tautomer_a": "O=[N+]([O-])C1CC(=[N+]([O-])O)CO1", "tautomer_b": "O=[N+]([O-])C1COC([N+](=O)[O-])C1", "delta_h_a_to_b_kcal_per_mol": -11.6, "delta_g_a_to_b_kcal_per_mol": -11.4, "b_at_equilibrium": ">99"}
{"tautomer_a": "[O-][N+](O)=C1C=C([NH+]([O-])O)OC1", "tautomer_b": "O=[N+]([O-])C1COC([N+](=O)[O-])C1", "delta_h_a_to_b_kcal_per_mol": -43.6, "delta_g_a_to_b_kcal_per_mol": -42.7, "b_at_equilibrium": ">99"}
{"tautomer_a": "C=CC1CCCCC1(C(=O)N=c1nc(Br)s[nH]1)C(F)(F)F", "tautomer_b": "C=CC1CCCCC1(C(=O)Nc1nsc(Br)n1)C(F)(F)F", "delta_h_a_to_b_kcal_per_mol": -14.8, "delta_g_a_to_b_kcal_per_mol": -14.5, "b_at_equilibrium": ">99"}
{"tautomer_a": "C=CC1CCCCC1(C(O)=Nc1nsc(Br)n1)C(F)(F)F", "tautomer_b": "C=CC1CCCCC1(C(=O)Nc1nsc(Br)n1)C(F)(F)F", "delta_h_a_to_b_kcal_per_mol": -8.1, "delta_g_a_to_b_kcal_per_mol": -8.0, "b_at_equilibrium": ">99"}
{"tautomer_a": "CSC=C(O)NCS(C)(=O)=O", "tautomer_b": "CSCC(=O)NCS(C)(=O)=O", "delta_h_a_to_b_kcal_per_mol": -19.7, "delta_g_a_to_b_kcal_per_mol": -20.1, "b_at_equilibrium": ">99"}
{"tautomer_a": "CSCC(O)=NCS(C)(=O)=O", "tautomer_b": "CSCC(=O)NCS(C)(=O)=O", "delta_h_a_to_b_kcal_per_mol": -12.0, "delta_g_a_to_b_kcal_per_mol": -12.6, "b_at_equilibrium": ">99"}